Geometry, calculated (gas phase, Å, at the energy minimum):

15
C5H8NP
H 1.584 0.206 0.766
C 1.444 0.620 -0.231
H -0.544 1.459 1.709
C -0.884 1.844 0.748
N 1.591 -2.621 -1.525
H -1.188 -2.872 0.037
H -2.012 -0.673 0.387
H -1.971 1.910 0.749
P -0.331 0.798 -0.658
C 0.613 -2.342 -0.969
C -0.607 -2.023 -0.295
H -0.489 2.849 0.608
H 1.955 -0.006 -0.958
C -1.045 -0.768 -0.098
H 1.884 1.617 -0.271

Structure: CP(C)/C=C\C#N

25
C10H12O3
C 0.804 -1.911 -2.763
C -1.734 0.661 0.764
H 1.236 -2.361 -1.870
H -4.061 0.911 0.104
H -2.332 0.920 1.628
H 1.934 1.608 3.995
C -0.131 0.005 -1.436
O 1.518 0.430 2.338
H 0.303 0.043 -3.523
C -0.362 0.474 0.920
C -2.297 0.516 -0.494
O -0.461 0.954 3.253
H -1.968 0.092 -2.560
C 0.195 0.649 2.287
H 3.147 0.387 3.518
H -0.187 -2.339 -2.906
H 1.639 -0.103 4.340
C 0.438 0.146 -0.170
H 1.501 0.007 -0.033
O -3.631 0.683 -0.723
H 1.422 -2.184 -3.618
C 0.718 -0.393 -2.613
C 2.090 0.593 3.639
H 1.720 0.020 -2.489
C -1.501 0.191 -1.589

Structure: CCc1cc(O)cc(C(=O)OC)c1

43
C14H24N2OSSi
H 0.383 -0.020 -3.512
H -1.478 3.970 -3.817
S 0.827 -1.744 -1.893
N -0.855 0.238 0.270
H -1.946 -0.244 4.109
C -0.123 -0.495 1.318
C -0.346 0.174 2.683
H 1.547 0.460 -1.301
H -2.564 0.319 -2.087
C -2.302 2.086 -3.329
H -2.530 -2.204 2.906
H -0.121 3.878 -1.698
H 0.319 -0.305 3.407
H 2.788 0.448 2.745
H -0.108 1.234 2.660
H -1.279 -0.348 -0.431
C -1.129 1.921 -1.413
H 1.842 -0.960 -3.932
C 0.828 -1.014 -3.540
H -2.974 -1.201 1.540
N -1.519 3.202 -3.174
C -2.178 -1.406 2.254
H 3.868 0.381 1.354
C -0.804 3.114 -2.019
C 2.284 -2.439 1.338
H -2.448 0.705 2.724
H 3.338 -2.568 1.085
C -0.500 1.478 -0.152
H 2.523 1.544 1.385
Si 1.720 -0.723 0.850
H 1.719 -3.216 0.822
O 0.302 2.184 0.452
H 2.182 -2.602 2.413
H -1.067 -2.341 0.582
C -0.888 -1.812 1.521
C -1.813 -0.122 3.035
H -0.292 -2.470 2.153
C -2.082 1.268 -2.251
C 1.862 -0.549 -1.023
H -2.946 1.971 -4.181
C 2.831 0.536 1.658
H 0.230 -1.657 -4.182
H 2.903 -0.672 -1.331

Structure: CSC[Si](C)(C)C1(NC(=O)c2cc[nH]c2)CCCC1

44
C12H21F3N4O4
N 0.267 -0.842 -0.680
H 1.540 -2.159 0.243
H 2.060 1.456 0.124
F -0.232 -0.312 5.899
H -0.304 -3.077 1.224
H 0.473 -1.474 -4.607
C 0.591 -1.208 -3.556
H -2.030 -2.930 -2.394
H 1.422 -1.803 -3.152
N -0.664 -1.432 -2.872
H -0.386 -3.546 -2.631
H 0.877 -0.162 -3.499
O -0.260 1.410 4.603
N 1.118 2.916 -0.969
H 0.947 -2.686 -1.323
O 0.602 1.911 2.494
H 2.285 4.036 -1.892
H -1.339 -3.027 -4.019
H -0.259 3.235 3.815
F 1.649 0.649 5.471
C 0.452 0.329 4.972
N -0.412 -3.008 0.223
F 0.669 -0.515 3.959
H -2.256 1.241 -0.113
C 0.652 -2.215 -0.392
C 1.126 1.910 -0.193
H -2.041 0.790 -2.519
C -0.178 1.354 0.324
H -0.323 1.155 -2.471
C -0.484 2.001 1.664
C -0.869 -0.739 -1.621
H -0.436 -3.946 -0.149
C -1.149 0.737 -1.896
C -1.349 1.557 -0.631
C 0.400 2.376 3.804
O 2.427 3.291 -1.303
C -1.119 -2.800 -2.974
H -0.926 -0.526 1.054
H 0.823 -0.323 1.250
H 1.384 2.594 4.203
O -1.515 2.509 1.994
H -1.463 2.613 -0.869
C -0.012 -0.150 0.568
H -1.759 -1.188 -1.161

Structure: CN(C)[C@@H]1CC[C@@](/C=N/O)(C(=O)OCOC(F)(F)F)CN1CN

44
C12H21F3N4O4
H -1.539 0.697 2.379
H 3.747 3.846 -2.961
N 2.641 2.607 -2.123
O 2.325 -0.607 0.364
H -0.724 -3.161 -0.397
F 1.779 -2.218 3.122
O 3.307 3.838 -2.108
H -1.721 -2.879 -2.675
H -1.700 0.085 -2.123
C 1.030 -1.332 3.776
C 1.188 1.184 -0.832
F -0.127 -1.896 4.071
H 2.790 -0.108 2.572
H -0.287 2.251 0.355
H -2.322 -3.144 0.360
H 2.157 -0.098 -2.280
H -1.109 -1.942 0.832
H 0.638 -1.580 -1.105
N -1.966 1.385 1.770
H -2.886 -0.129 0.552
F 1.672 -1.054 4.919
H -2.817 1.704 2.211
C 1.770 0.453 0.371
O 1.611 1.198 1.508
C -0.254 1.575 -0.494
H 0.078 -1.442 -2.765
C -1.182 -0.473 -1.322
C -1.515 -2.508 -0.004
O 0.780 -0.227 3.058
C -2.513 -2.305 -2.173
H 2.089 1.314 3.442
N -2.054 -1.594 -0.998
H -2.821 1.506 -0.118
C 1.158 0.269 -2.051
C 1.997 2.435 -1.040
C -2.273 0.767 0.487
H -2.934 -1.600 -2.890
H 2.015 3.187 -0.254
H -0.678 2.092 -1.371
C 0.200 -0.896 -1.829
N -1.019 0.388 -0.150
H -3.296 -3.004 -1.882
C 1.930 0.545 2.695
H 0.835 0.874 -2.899

Structure: CN(C)[C@@H]1CC[C@](/C=N/O)(C(=O)OCOC(F)(F)F)CN1CN

44
C12H21F3N4O4
O 2.909 0.427 -0.599
C 0.170 -1.636 3.490
F 0.325 3.708 -1.609
F 1.751 5.263 -1.202
H -2.119 -0.295 3.748
C -1.054 -1.220 1.445
H 0.095 -3.064 1.348
C 1.058 -1.575 0.114
C -0.183 -2.234 0.702
H -1.639 1.026 2.668
H -0.596 -2.356 3.819
H 0.566 -1.138 4.373
H -3.963 0.537 0.923
H 2.277 -2.198 -3.596
H 3.559 1.754 -2.378
C -2.617 -0.432 -0.257
N 0.593 -1.621 -3.045
C 0.657 -0.443 -0.845
H -0.792 -2.667 -0.096
H 1.674 -2.298 -0.417
N -3.791 -0.406 0.599
H -2.596 -1.426 -0.727
C -1.260 0.251 3.327
F 1.457 4.560 -3.218
C 1.866 0.405 -1.185
O 1.971 -1.739 -2.810
H 0.248 1.020 0.669
H 1.663 -1.138 0.907
H 2.409 2.456 -3.580
H -2.639 0.310 -1.063
C 0.017 -0.989 -2.098
H 0.986 -2.185 3.027
C -0.328 0.508 -0.105
C 1.526 4.190 -1.935
N -1.448 -0.143 0.542
H -1.986 -1.705 1.769
H -0.710 0.715 4.143
O 1.574 1.246 -2.223
H -4.608 -0.720 0.093
H -0.708 1.258 -0.798
N -0.364 -0.628 2.589
C 2.575 2.173 -2.546
H -1.046 -0.867 -2.256
O 2.521 3.315 -1.705

Structure: CN(C)[C@@H]1CC[C@](/C=N\O)(C(=O)OCOC(F)(F)F)CN1CN